# Bonds broken and formed (computed, isolated molecules, 298.15 K, bond dissociation enthalpies in kcal/mol, ±0.5 kcal/mol)

CSc1csc(NC(C)=O)n1 + hydrogen fluoride (F) → fluoromethane (CF) + CSc1csc(NC=O)n1: ΔH 20.9 kcal/mol
  broken: C-C in CSc1csc(NC(C)=O)n1 90.4, F-H in hydrogen fluoride (F) 136.3
  formed: C-F in fluoromethane (CF) 110.3, C-H in CSc1csc(NC=O)n1 95.5

OCCCc1ccco1 + hydrogen sulfide (S) → OCS + 2-ethylfuran (CCc1ccco1): ΔH 4.1 kcal/mol
  broken: C-C in OCCCc1ccco1 88.2, S-H in hydrogen sulfide (S) 90.9
  formed: C-S in OCS 72.8, C-H in 2-ethylfuran (CCc1ccco1) 102.2

COCN(C)C(=O)CC(C)C + ammonia (N) → COCN + CNC(=O)CC(C)C: ΔH 2.2 kcal/mol
  broken: C-N in COCN(C)C(=O)CC(C)C 90.3, N-H in ammonia (N) 107.2
  formed: C-N in COCN 87.9, N-H in CNC(=O)CC(C)C 107.4